**Conformers (calculated, isolated molecules, atoms numbered as in the SMILES, hydrogens last, from a machine-learned potential, ±0.004 eV)**

COc1cnnc(S[C@@H]2CCC[C@@H](/C=N/O)CC[C@@H]2OC)n1

conformer	shape	ΔE (eV)
1	C1-O2-C3-C4 -180°; N6-C7-S8-C9 0°; C7-S8-C9-C10 -84°; C12-C13-C14-N15 -118°; C14-N15-O16-H36 -179°	0.000
2	C1-O2-C3-C4 180°; N6-C7-S8-C9 0°; C7-S8-C9-C10 -152°; C12-C13-C14-N15 -115°; C14-N15-O16-H36 180°	0.012
3	C1-O2-C3-C4 180°; N6-C7-S8-C9 -5°; C7-S8-C9-C10 -76°; C12-C13-C14-N15 -114°; C14-N15-O16-H36 179°	0.158
4	C1-O2-C3-C4 -180°; N6-C7-S8-C9 0°; C7-S8-C9-C10 -74°; C12-C13-C14-N15 -115°; C14-N15-O16-H36 180°	0.169
5	C1-O2-C3-C4 180°; N6-C7-S8-C9 -4°; C7-S8-C9-C10 -75°; C12-C13-C14-N15 -113°; C14-N15-O16-H36 -180°	0.216

COc1cnnc(S[C@@H]2CCC[C@@H](/C=N/O)CC[C@H]2OC)n1

conformer	shape	ΔE (eV)
1	C1-O2-C3-C4 180°; N6-C7-S8-C9 -2°; C7-S8-C9-C10 -78°; C12-C13-C14-N15 124°; C14-N15-O16-H36 179°	0.000
2	C1-O2-C3-C4 180°; N6-C7-S8-C9 3°; C7-S8-C9-C10 -150°; C12-C13-C14-N15 128°; C14-N15-O16-H36 179°	0.038
3	C1-O2-C3-C4 -180°; N6-C7-S8-C9 4°; C7-S8-C9-C10 60°; C12-C13-C14-N15 -120°; C14-N15-O16-H36 180°	0.043
4	C1-O2-C3-C4 180°; N6-C7-S8-C9 4°; C7-S8-C9-C10 65°; C12-C13-C14-N15 123°; C14-N15-O16-H36 -180°	0.052
5	C1-O2-C3-C4 -180°; N6-C7-S8-C9 14°; C7-S8-C9-C10 -147°; C12-C13-C14-N15 123°; C14-N15-O16-H36 180°	0.116

COc1cnnc(S[C@@H]2CCC[C@H](/C=N/O)CC[C@@H]2OC)n1

conformer	shape	ΔE (eV)
1	C1-O2-C3-C4 180°; N6-C7-S8-C9 0°; C7-S8-C9-C10 -79°; C12-C13-C14-N15 -1°; C14-N15-O16-H36 -179°	0.000
2	C1-O2-C3-C4 -180°; N6-C7-S8-C9 0°; C7-S8-C9-C10 -157°; C12-C13-C14-N15 7°; C14-N15-O16-H36 180°	0.008
3	C1-O2-C3-C4 -180°; N6-C7-S8-C9 -178°; C7-S8-C9-C10 -157°; C12-C13-C14-N15 111°; C14-N15-O16-H36 180°	0.066
4	C1-O2-C3-C4 179°; N6-C7-S8-C9 178°; C7-S8-C9-C10 -83°; C12-C13-C14-N15 112°; C14-N15-O16-H36 -180°	0.073
5	C1-O2-C3-C4 180°; N6-C7-S8-C9 0°; C7-S8-C9-C10 -160°; C12-C13-C14-N15 119°; C14-N15-O16-H36 180°	0.090

COc1cnnc2c1CCC[C@@H]2S(N)(=O)=O

conformer	shape	ΔE (eV)
1	C1-O2-C3-C4 -2°; C11-C12-S13-N14 165°; C12-S13-N14-H28 48°; hydrogen bond N14-H···N6 2.24 Å	0.000
2	C1-O2-C3-C4 0°; C11-C12-S13-N14 169°; C12-S13-N14-H28 48°; hydrogen bond N14-H···N6 2.11 Å	0.028
3	C1-O2-C3-C4 0°; C11-C12-S13-N14 162°; C12-S13-N14-H28 71°; hydrogen bond N14-H···N6 2.21 Å	0.082
4	C1-O2-C3-C4 -1°; C11-C12-S13-N14 157°; C12-S13-N14-H28 -172°; hydrogen bond N14-H···N6 2.24 Å	0.084